# Heats of reaction (computed, gas phase, 298.15 K, from a machine-learned potential, ±0.03 eV)

{"reaction": "PC(Cl)Cc1cccs1 → PC=Cc1cccs1 + hydrogen chloride (Cl)", "heat_of_reaction_ev": 0.428, "gibbs_energy_of_reaction_ev": -0.052}
{"reaction": "C=CP + 2-methylthiophene (Cc1cccs1) → PC=Cc1cccs1 + methane (C)", "heat_of_reaction_ev": -0.366, "gibbs_energy_of_reaction_ev": -0.272}
{"reaction": "PC=Cc1ccnc(Cl)c1 + hydrogen chloride (Cl) → PC=Cc1ccncc1 + chlorine (ClCl)", "heat_of_reaction_ev": 1.337, "gibbs_energy_of_reaction_ev": 1.313}
{"reaction": "PC(Br)C(Br)c1ccncc1 → PC=Cc1ccncc1 + bromine (BrBr)", "heat_of_reaction_ev": 0.990, "gibbs_energy_of_reaction_ev": 0.472}